# Bond strengths of N#Cc1cccnc1S, calculated (isolated molecules, 298.15 K, ±2 kJ/mol)

bond	radicals formed	bond dissociation enthalpy (kJ/mol)
C-S	N#Cc1[c]nccc1 + sulfanyl radical, [SH]	360
S-H	N#Cc1cccnc1[S] + hydrogen atom, [H]	369
C-H	N#Cc1cc[c]nc1S + hydrogen atom, [H]	452
C-H	N#Cc1[c]ccnc1S + hydrogen atom, [H]	476
C-H	N#Cc1c[c]cnc1S + hydrogen atom, [H]	480
C-C	[C]#N + Sc1[c]cccn1	555